## Conformers, calculated (gas phase, atoms numbered as in the SMILES, hydrogens last, from a machine-learned potential, ±0.1 kcal/mol)

### FC(F)(F)Oc1ccc2ccccc2n1

conformer: shape | ΔE (kcal/mol)
1: F1-C2-O5-C6 62°; C2-O5-C6-C7 180° | 0.00
2: F1-C2-O5-C6 60°; C2-O5-C6-C7 1° | 2.49

### C=CO[C@@H](O)/C=C/CC(C)=O

1: C1-C2-O3-C4 -8°; C2-O3-C4-O5 71°; O3-C4-O5-H16 67°; O3-C4-C6-C7 -141°; C6-C7-C8-C9 129° | 0.00
2: C1-C2-O3-C4 173°; C2-O3-C4-O5 66°; O3-C4-O5-H16 68°; O3-C4-C6-C7 3°; C6-C7-C8-C9 -129° | 0.54
3: C1-C2-O3-C4 179°; C2-O3-C4-O5 67°; O3-C4-O5-H16 66°; O3-C4-C6-C7 1°; C6-C7-C8-C9 114° | 0.55
4: C1-C2-O3-C4 -173°; C2-O3-C4-O5 66°; O3-C4-O5-H16 68°; O3-C4-C6-C7 3°; C6-C7-C8-C9 -110° | 0.59
5: C1-C2-O3-C4 178°; C2-O3-C4-O5 65°; O3-C4-O5-H16 64°; O3-C4-C6-C7 127°; C6-C7-C8-C9 114° | 0.94

### CN(C)CC(=O)OCN

1: C1-N2-C4-C5 -66°; N2-C4-C5-O6 124°; C4-C5-O7-C8 179°; C5-O7-C8-N9 -72°; O7-C8-N9-H20 -58° | 0.00
2: C1-N2-C4-C5 65°; N2-C4-C5-O6 -1°; C4-C5-O7-C8 179°; C5-O7-C8-N9 -179°; O7-C8-N9-H20 -61° | 0.18
3: C1-N2-C4-C5 -168°; N2-C4-C5-O6 4°; C4-C5-O7-C8 -179°; C5-O7-C8-N9 -178°; O7-C8-N9-H20 61° | 0.82
4: C1-N2-C4-C5 65°; N2-C4-C5-O6 -76°; C4-C5-O7-C8 -177°; C5-O7-C8-N9 179°; O7-C8-N9-H20 -61° | 1.14

### CS(=O)(=O)c1ccccc1C(=O)Oc1cccnc1

1: C1-S2-C5-C6 102°; C9-C10-C11-O12 -116°; C10-C11-O13-C14 174°; C11-O13-C14-C15 -64° | 0.00
2: C1-S2-C5-C6 96°; C9-C10-C11-O12 52°; C10-C11-O13-C14 -175°; C11-O13-C14-C15 64° | 0.49
3: C1-S2-C5-C6 102°; C9-C10-C11-O12 -116°; C10-C11-O13-C14 176°; C11-O13-C14-C15 114° | 0.93
4: C1-S2-C5-C6 97°; C9-C10-C11-O12 50°; C10-C11-O13-C14 -177°; C11-O13-C14-C15 -113° | 1.55

### C[C@@H]1c2[nH]nnc2[C@@]2([Si](C)(C)C)[C@@H]1S[C@@H](B(O)O)[C@@H]2CO

1: C7-C8-Si9-C10 173°; S14-C15-B16-O17 -161°; C15-B16-O17-H38 -177°; C15-B16-O18-H39 -4°; C15-C19-C20-O21 -40°; hydrogen bond O21-H···O17 2.27 Å | 0.00
2: C7-C8-Si9-C10 179°; S14-C15-B16-O17 73°; C15-B16-O17-H38 -179°; C15-B16-O18-H39 -5°; C15-C19-C20-O21 58° | 3.22
3: C7-C8-Si9-C10 60°; S14-C15-B16-O17 -89°; C15-B16-O17-H38 178°; C15-B16-O18-H39 -175°; C15-C19-C20-O21 58° | 4.84
4: C7-C8-Si9-C10 49°; S14-C15-B16-O17 -3°; C15-B16-O17-H38 -179°; C15-B16-O18-H39 -171°; C15-C19-C20-O21 156° | 6.33

### C[C@@H]1c2[nH]nnc2[C@]2([Si](C)(C)C)[C@@H](CO)[C@@H](B(O)O)S[C@@H]12

1: C7-C8-Si9-C10 -173°; C8-C13-C14-O15 -68°; C13-C14-O15-H39 50°; C13-C16-B17-O18 -45°; C16-B17-O18-H41 -175°; hydrogen bond O15-H···N6 2.28 Å | 0.00
2: C7-C8-Si9-C10 67°; C8-C13-C14-O15 -68°; C13-C14-O15-H39 50°; C13-C16-B17-O18 -34°; C16-B17-O18-H41 -175°; hydrogen bond O15-H···N6 2.24 Å | 3.47
3: C7-C8-Si9-C10 66°; C8-C13-C14-O15 63°; C13-C14-O15-H39 82°; C13-C16-B17-O18 -35°; C16-B17-O18-H41 -172°; hydrogen bond O15-H···O18 1.92 Å | 6.08
4: C7-C8-Si9-C10 51°; C8-C13-C14-O15 75°; C13-C14-O15-H39 174°; C13-C16-B17-O18 115°; C16-B17-O18-H41 175° | 6.64